# Bond dissociation enthalpies (calculated, gas phase, 298.15 K, from a machine-learned potential, ±0.6 kcal/mol)

## O=C1CC(C(F)(F)F)CN1

bond	radicals formed	bond dissociation enthalpy (kcal/mol)
C-C	O=C1C[CH]CN1 + F[C](F)F	97.8
C-F	O=C1CC([C](F)F)CN1 + [F] (fluorine atom)	127.7
C-H	O=C1[CH]C(C(F)(F)F)CN1 + [H] (hydrogen atom)	97.1
C-H	O=C1C[C](C(F)(F)F)CN1 + [H] (hydrogen atom)	99.2
C-H	O=C1CC(C(F)(F)F)[CH]N1 + [H] (hydrogen atom)	92.9
N-H	O=C1CC(C(F)(F)F)C[N]1 + [H] (hydrogen atom)	108.5

## O=C1CC(C(F)(F)F)CN1C1CC1

bond	radicals formed	bond dissociation enthalpy (kcal/mol)
C-C	O=C1C[CH]CN1C1CC1 + F[C](F)F	98.3
C-F	O=C1CC([C](F)F)CN1C1CC1 + [F] (fluorine atom)	127.7
C-N	O=C1CC(C(F)(F)F)C[N]1 + [CH]1CC1	103.5
C-H	O=C1[CH]C(C(F)(F)F)CN1C1CC1 + [H] (hydrogen atom)	96.6
C-H	O=C1C[C](C(F)(F)F)CN1C1CC1 + [H] (hydrogen atom)	99.3
C-H	O=C1CC(C(F)(F)F)[CH]N1C1CC1 + [H] (hydrogen atom)	92.5
C-H	O=C1CC(C(F)(F)F)CN1[C]1CC1 + [H] (hydrogen atom)	101.8
C-H	O=C1CC(C(F)(F)F)CN1C1[CH]C1 + [H] (hydrogen atom)	109.6

## O=C1CC(C(F)(F)F)CN1CO

bond	radicals formed	bond dissociation enthalpy (kcal/mol)
C-C	O=C1C[CH]CN1CO + F[C](F)F	97.9
C-F	O=C1CC([C](F)F)CN1CO + [F] (fluorine atom)	127.6
C-N	O=C1CC(C(F)(F)F)C[N]1 + [CH2]O	96.4
C-O	[CH2]N1CC(C(F)(F)F)CC1=O + [OH] (hydroxyl radical)	91.4
C-H	O=C1[CH]C(C(F)(F)F)CN1CO + [H] (hydrogen atom)	96.6
C-H	O=C1C[C](C(F)(F)F)CN1CO + [H] (hydrogen atom)	99.5
C-H	O=C1CC(C(F)(F)F)[CH]N1CO + [H] (hydrogen atom)	93.3
C-H	O=C1CC(C(F)(F)F)CN1[CH]O + [H] (hydrogen atom)	91.8
O-H	[O]CN1CC(C(F)(F)F)CC1=O + [H] (hydrogen atom)	107.0

## O=C1CC(C(F)(F)F)CN1F

bond	radicals formed	bond dissociation enthalpy (kcal/mol)
C-C	O=C1C[CH]CN1F + F[C](F)F	97.8
C-F	O=C1CC([C](F)F)CN1F + [F] (fluorine atom)	127.4
F-N	O=C1CC(C(F)(F)F)C[N]1 + [F] (fluorine atom)	69.6
C-H	O=C1[CH]C(C(F)(F)F)CN1F + [H] (hydrogen atom)	96.4
C-H	O=C1C[C](C(F)(F)F)CN1F + [H] (hydrogen atom)	100.6
C-H	O=C1CC(C(F)(F)F)[CH]N1F + [H] (hydrogen atom)	95.8

## O=C1CC(C(F)(F)F)CN1[N+](=O)[O-]

bond	radicals formed	bond dissociation enthalpy (kcal/mol)
C-C	O=C1C[CH]CN1[N+](=O)[O-] + F[C](F)F	96.9
C-F	O=C1CC([C](F)F)CN1[N+](=O)[O-] + [F] (fluorine atom)	127.3
C-H	O=C1[CH]C(C(F)(F)F)CN1[N+](=O)[O-] + [H] (hydrogen atom)	96.3
C-H	O=C1C[C](C(F)(F)F)CN1[N+](=O)[O-] + [H] (hydrogen atom)	100.1
C-H	O=C1CC(C(F)(F)F)[CH]N1[N+](=O)[O-] + [H] (hydrogen atom)	95.7
N-N	O=C1CC(C(F)(F)F)C[N]1 + O=[N+][O-]	45.3

## O=C1CC(C2CC2)CN1C(F)(F)F

bond	radicals formed	bond dissociation enthalpy (kcal/mol)
C-C	O=C1C[CH]CN1C(F)(F)F + [CH]1CC1	97.8
C-N	O=C1CC(C2CC2)C[N]1 + F[C](F)F	101.8
C-F	O=C1CC(C2CC2)CN1[C](F)F + [F] (fluorine atom)	124.8
C-H	O=C1[CH]C(C2CC2)CN1C(F)(F)F + [H] (hydrogen atom)	95.3
C-H	O=C1C[C](C2CC2)CN1C(F)(F)F + [H] (hydrogen atom)	95.3
C-H	O=C1CC([C]2CC2)CN1C(F)(F)F + [H] (hydrogen atom)	107.1
C-H	O=C1CC(C2[CH]C2)CN1C(F)(F)F + [H] (hydrogen atom)	109.2
C-H	O=C1CC(C2CC2)[CH]N1C(F)(F)F + [H] (hydrogen atom)	95.7